Isomers of C14H13NO2 (computed, isolated molecules, 298.15 K, ±0.3 kcal/mol):

| isomer | ΔH relative to the lowest isomer listed (kcal/mol) |
| --- | --- |
| Nc1ccc([C@H]2O[C@@H]2Oc2ccccc2)cc1 | 0.0 |
| Nc1ccc([C@H]2O[C@H]2Oc2ccccc2)cc1 | 0.7 |